## Computed electron affinities of radicals (isolated molecules, 298.15 K, from a machine-learned potential, ±0.5 kcal/mol)

radical: anion, electron affinity (kcal/mol)
O=C(O)[CH]OC(=O)NCS: O=C(O)[CH-]OC(=O)NCS, 49.4
CCC([NH])=S: CCC([NH-])=S, 63.8
O=C(O)COC(=O)NC[S]: O=C(O)COC(=O)NC[S-], 66.7
O=C(O)COC(=O)[N]CS: O=C(O)COC(=O)[N-]CS, 74.1
[O]C(=O)COC(=O)NCS: O=C([O-])COC(=O)NCS, 94.2